# Tautomers (calculated, gas phase, 298.15 K, machine-learned potential, ±3 kJ/mol)

| tautomer A | tautomer B | ΔH (A to B) (kJ/mol) | ΔG (A to B) (kJ/mol) | B at equilibrium (%) |
| --- | --- | --- | --- | --- |
| COC1(O)CCOC1[N+](=O)[O-] | COC1(O)CCOC1=[N+]([O-])O | 47.4 | 49.9 | <1 |
| COC1(OC2COCO2)COC([N+](=O)[O-])S1 | COC1(OC2COCO2)COC(=[N+]([O-])O)S1 | 65.7 | 63.6 | <1 |
| COC1(S(=O)(=O)c2nc(C(N)=O)no2)CCCC2CCC21O | COC1(S(=O)(=O)c2nc(C(=N)O)no2)CCCC2CCC21O | 70.8 | 70.9 | <1 |